Effects of one substituent, computed (gas phase, 298.15 K, ±2 kJ/mol)

**Bond dissociation enthalpy**

substituent: molecule | product | bond dissociation enthalpy (kJ/mol)
vinyl: C=CCNC(=O)NCS | [CH2]C=C + [NH]C(=O)NCS | 322
ethynyl: C#CCNC(=O)NCS | C#C[CH2] + [NH]C(=O)NCS | 326
formyl: O=CCNC(=O)NCS | [CH2]C=O + [NH]C(=O)NCS | 357
carboxy: O=C(O)CNC(=O)NCS | [CH2]C(=O)O + [NH]C(=O)NCS | 365
carbamoyl: NC(=O)CNC(=O)NCS | [CH2]C(N)=O + [NH]C(=O)NCS | 367
cyclopropyl: O=C(NCS)NCC1CC1 | [NH]C(=O)NCS + [CH2]C1CC1 | 373
acetamido: CC(=O)NCNC(=O)NCS | [CH2]NC(C)=O + [NH]C(=O)NCS | 377
chloro: O=C(NCS)NCCl | [NH]C(=O)NCS + [CH2]Cl | 380
methyl: CCNC(=O)NCS | [CH2]C + [NH]C(=O)NCS | 383
ethyl: CCCNC(=O)NCS | [CH2]CC + [NH]C(=O)NCS | 385
isopropyl: CC(C)CNC(=O)NCS | [CH2]C(C)C + [NH]C(=O)NCS | 385
aminomethyl: NCCNC(=O)NCS | [CH2]CN + [NH]C(=O)NCS | 385
trifluoromethyl: O=C(NCS)NCC(F)(F)F | [NH]C(=O)NCS + [CH2]C(F)(F)F | 388
benzyl: O=C(NCS)NCCc1ccccc1 | [NH]C(=O)NCS + [CH2]Cc1ccccc1 | 389
hydroxymethyl: O=C(NCS)NCCO | [NH]C(=O)NCS + [CH2]CO | 390
methoxy: COCNC(=O)NCS | [CH2]OC + [NH]C(=O)NCS | 390
nitro: O=C(NCS)NC[N+](=O)[O-] | [NH]C(=O)NCS + [CH2][N+](=O)[O-] | 391
hydroxy: O=C(NCO)NCS | [NH]C(=O)NCS + [CH2]O | 396
methylsulfonyl: CS(=O)(=O)CNC(=O)NCS | [CH2]S(C)(=O)=O + [NH]C(=O)NCS | 400
fluoro: O=C(NCF)NCS | [NH]C(=O)NCS + [CH2]F | 407

**Deprotonation enthalpy**

substituent: molecule | product | deprotonation enthalpy (kJ/mol)
carboxy: O=C(O)CC(=O)OCCO | O=C(O)[CH-]C(=O)OCCO | 1380
cyano: N#CCC(=O)OCCO | N#C[CH-]C(=O)OCCO | 1390
acetyl: CC(=O)CC(=O)OCCO | CC(=O)[CH-]C(=O)OCCO | 1408
carbamoyl: NC(=O)CC(=O)OCCO | NC(=O)[CH-]C(=O)OCCO | 1423
methoxycarbonyl: COC(=O)CC(=O)OCCO | COC(=O)[CH-]C(=O)OCCO | 1427
vinyl: C=CCC(=O)OCCO | C=C[CH-]C(=O)OCCO | 1448
trifluoromethoxy: O=C(COC(F)(F)F)OCCO | O=C([CH-]OC(F)(F)F)OCCO | 1458
phenyl: O=C(Cc1ccccc1)OCCO | O=C([CH-]c1ccccc1)OCCO | 1458
methylthio: CSCC(=O)OCCO | CS[CH-]C(=O)OCCO | 1464
cyanomethyl: N#CCCC(=O)OCCO | N#CC[CH-]C(=O)OCCO | 1467
hydroxymethyl: O=C(CCO)OCCO | O=C([CH-]CO)OCCO | 1483
propargyl: C#CCCC(=O)OCCO | C#CC[CH-]C(=O)OCCO | 1492
benzyl: O=C(CCc1ccccc1)OCCO | O=C([CH-]Cc1ccccc1)OCCO | 1495
fluoro: O=C(CF)OCCO | O=C([CH-]F)OCCO | 1498
hydroxy: O=C(CO)OCCO | O=C([CH-]O)OCCO | 1499
aminomethyl: NCCC(=O)OCCO | NC[CH-]C(=O)OCCO | 1501
cyclopropyl: O=C(CC1CC1)OCCO | O=C([CH-]C1CC1)OCCO | 1503
isopropyl: CC(C)CC(=O)OCCO | CC(C)[CH-]C(=O)OCCO | 1505
amino: NCC(=O)OCCO | N[CH-]C(=O)OCCO | 1507
ethyl: CCCC(=O)OCCO | CC[CH-]C(=O)OCCO | 1509

**Proton affinity**

substituent: molecule | product | proton affinity (kJ/mol)
cyano: N#Cc1ccc2ccc(C#N)nc2c1 | N#Cc1ccc2ccc(C#N)[nH+]c2c1 | 861
trifluoromethyl: N#Cc1ccc2ccc(C(F)(F)F)cc2n1 | N#Cc1ccc2ccc(C(F)(F)F)cc2[nH+]1 | 872
methylsulfonyl: CS(=O)(=O)c1ccc2ccc(C#N)nc2c1 | CS(=O)(=O)c1ccc2ccc(C#N)[nH+]c2c1 | 874
fluoro: N#Cc1ccc2ccc(F)cc2n1 | N#Cc1ccc2ccc(F)cc2[nH+]1 | 887
acetyl: CC(=O)c1ccc2ccc(C#N)nc2c1 | CC(=O)c1ccc2ccc(C#N)[nH+]c2c1 | 887
chloro: N#Cc1ccc2ccc(Cl)cc2n1 | N#Cc1ccc2ccc(Cl)cc2[nH+]1 | 888
bromo: N#Cc1ccc2ccc(Br)cc2n1 | N#Cc1ccc2ccc(Br)cc2[nH+]1 | 889
mercapto: N#Cc1ccc2ccc(S)cc2n1 | N#Cc1ccc2ccc(S)cc2[nH+]1 | 904
vinyl: C=Cc1ccc2ccc(C#N)nc2c1 | C=Cc1ccc2ccc(C#N)[nH+]c2c1 | 909
acetoxy: CC(=O)Oc1ccc2ccc(C#N)nc2c1 | CC(=O)Oc1ccc2ccc(C#N)[nH+]c2c1 | 910
methyl: Cc1ccc2ccc(C#N)nc2c1 | Cc1ccc2ccc(C#N)[nH+]c2c1 | 911
ethyl: CCc1ccc2ccc(C#N)nc2c1 | CCc1ccc2ccc(C#N)[nH+]c2c1 | 913
phenyl: N#Cc1ccc2ccc(-c3ccccc3)cc2n1 | N#Cc1ccc2ccc(-c3ccccc3)cc2[nH+]1 | 915
hydroxymethyl: N#Cc1ccc2ccc(CO)cc2n1 | N#Cc1ccc2ccc(CO)cc2[nH+]1 | 916
tert-butyl: CC(C)(C)c1ccc2ccc(C#N)nc2c1 | CC(C)(C)c1ccc2ccc(C#N)[nH+]c2c1 | 917
methoxy: COc1ccc2ccc(C#N)nc2c1 | COc1ccc2ccc(C#N)[nH+]c2c1 | 918
cyclopropyl: N#Cc1ccc2ccc(C3CC3)cc2n1 | N#Cc1ccc2ccc(C3CC3)cc2[nH+]1 | 919
acetamido: CC(=O)Nc1ccc2ccc(C#N)nc2c1 | CC(=O)Nc1ccc2ccc(C#N)[nH+]c2c1 | 928
amino: N#Cc1ccc2ccc(N)cc2n1 | N#Cc1ccc2ccc(N)cc2[nH+]1 | 936
dimethylamino: CN(C)c1ccc2ccc(C#N)nc2c1 | CN(C)c1ccc2ccc(C#N)[nH+]c2c1 | 955